Geometry and vibrations of CS[C@]12CCCC[C@@]1(NN)NCO[C@@H]2COc1ncncc1O, C14H23N5O3S, computed (isolated molecules, Å, at the energy minimum)

Harmonic vibrations (cm^-1): 21, 31, 43, 75, 115, 126, 144, 149, 157, 178, 182, 199, 222, 231, 250, 261, 267, 271, 305, 317, 327, 349, 363, 383, 396, 410, 444, 458, 467, 492, 521, 537, 543, 553, 568, 592, 619, 630, 673, 703, 717, 739, 784, 787, 790, 832, 864, 865, 886, 889, 900, 930, 959, 969, 976, 976, 980, 998, 1012, 1018, 1043, 1049, 1068, 1078, 1097, 1115, 1142, 1150, 1158, 1162, 1171, 1209, 1211, 1234, 1240, 1254, 1264, 1273, 1291, 1304, 1315, 1321, 1334, 1340, 1344, 1356, 1366, 1372, 1380, 1382, 1392, 1397, 1414, 1427, 1460, 1463, 1473, 1480, 1488, 1494, 1500, 1512, 1514, 1516, 1519, 1538, 1634, 1647, 1659, 3001, 3026, 3037, 3042, 3045, 3046, 3048, 3079, 3087, 3097, 3101, 3120, 3129, 3132, 3167, 3185, 3191, 3194, 3489, 3519, 3527, 3588, 3785
Zero-point energy: 10.577 eV
Entropy at 298.15 K (vibrations below 60 cm^-1 counted as 60): 620.4 J/(mol K)
Rotational constants (GHz): 0.459, 0.162, 0.145

46
CS[C@]12CCCC[C@@]1(NN)NCO[C@@H]2COc1ncncc1O C14H23N5O3S
C 3.06 -2.03 0.13
S 2.70 -0.48 -0.72
C 1.17 0.25 -0.01
C 0.99 1.47 -0.94
C -0.15 2.41 -0.54
C 0.06 2.91 0.88
C 0.15 1.72 1.82
C 1.28 0.73 1.48
N 2.53 1.45 1.68
N 3.63 0.60 2.02
N 1.19 -0.39 2.42
C 0.11 -1.29 2.16
O 0.09 -1.79 0.82
C -0.02 -0.73 -0.12
C -0.16 -1.39 -1.47
O -1.45 -2.02 -1.58
C -2.49 -1.24 -1.90
N -2.36 0.04 -2.15
C -3.48 0.71 -2.47
N -4.70 0.20 -2.56
C -4.82 -1.11 -2.30
C -3.74 -1.89 -1.96
O -3.86 -3.21 -1.69
H 3.43 -1.84 1.13
H 3.85 -2.48 -0.46
H 2.20 -2.69 0.15
H 0.85 1.14 -1.97
H 1.93 2.03 -0.91
H -0.17 3.25 -1.24
H -1.11 1.91 -0.63
H -0.76 3.55 1.19
H 0.98 3.50 0.93
H -0.80 1.19 1.81
H 0.31 2.03 2.86
H 2.39 2.11 2.43
H 4.40 0.83 1.41
H 3.92 0.78 2.98
H 2.07 -0.88 2.40
H 0.20 -2.17 2.80
H -0.85 -0.80 2.36
H -0.94 -0.17 0.08
H 0.55 -2.20 -1.57
H -0.04 -0.68 -2.28
H -3.37 1.76 -2.67
H -5.80 -1.55 -2.36
H -2.98 -3.54 -1.46